Bond dissociation enthalpies of C=C(C)C=C=CCCC(=O)O, computed (isolated molecules, 298.15 K, some bonds left out, ±0.02 eV)

| bond | radicals formed | bond dissociation enthalpy (eV) |
| --- | --- | --- |
| C-C | C=[C]C=C=CCCC(=O)O + [CH3] (methyl radical) | 4.224 |
| C-C | C=[C]C + [CH]=C=CCCC(=O)O | 4.053 |
| C-C | [CH]=C=CC(=C)C + [CH2]CC(=O)O | 3.243 |
| C-C | [CH2]C=C=CC(=C)C + [CH2]C(=O)O | 3.251 |
| C-C | [CH2]CC=C=CC(=C)C + O=[C]O | 4.099 |
| C-O | C=C(C)C=C=CCC[C]=O + [OH] (hydroxyl radical) | 4.777 |
| C-H | [CH]=C(C)C=C=CCCC(=O)O + [H] (hydrogen atom) | 4.895 |
| C-H | [CH2]C(=C)C=C=CCCC(=O)O + [H] (hydrogen atom) | 3.909 |
| C-H | C=C(C)C=C=[C]CCC(=O)O + [H] (hydrogen atom) | 3.613 |
| C-H | C=C(C)C=C=C[CH]CC(=O)O + [H] (hydrogen atom) | 3.819 |
| C-H | C=C(C)C=C=CC[CH]C(=O)O + [H] (hydrogen atom) | 4.136 |
| O-H | C=C(C)C=C=CCCC([O])=O + [H] (hydrogen atom) | 4.759 |